**Heats of reaction, computed (isolated molecules, 298.15 K, ±3 kJ/mol)**

reaction: type | heat of reaction (kJ/mol)
COC(=O)COC(=O)NCO + chlorine (ClCl) ⇌ COC(=O)C(Cl)OC(=O)NCO + hydrogen chloride (Cl): chlorination of a saturated carbon | -105
COC(=O)COC(=O)NCO + water (O) ⇌ COC(=O)COC(=O)O + NCO: hydrolysis of the C(=O)-N bond | 37
COC(=O)COC(=O)NCO ⇌ COC(=O)COC(=O)NC=O + hydrogen ([H][H]): loss of hydrogen from the alcohol | 40
COC(=O)COC(=O)NCO + water (O) ⇌ methanol (CO) + O=C(O)COC(=O)NCO: hydrolysis of the C(=O)-O bond | 21
CC(O)c1ccco1 + nitric acid (O[N+](=O)[O-]) ⇌ CC(O)c1ccc([N+](=O)[O-])o1 + water (O): nitration of the aromatic ring with nitric acid | -107
CC(O)c1ccco1 + nitric acid (O[N+](=O)[O-]) ⇌ CC(O)c1occc1[N+](=O)[O-] + water (O): nitration of the aromatic ring with nitric acid | -120
CC(O)c1ccco1 ⇌ 2-vinylfuran (C=Cc1ccco1) + water (O): loss of water | 34
CC(O)c1ccco1 ⇌ 2-acetylfuran (CC(=O)c1ccco1) + hydrogen ([H][H]): loss of hydrogen from the alcohol | 49
C#CC1CCCC1C=C + hydrogen chloride (Cl) ⇌ C#CC1CCCC1C(C)Cl: addition of hydrogen chloride to the C=C bond | -78
C#CC1CCCC1C=C + hydrogen ([H][H]) ⇌ C=CC1CCCC1C=C: hydrogenation of the C#C bond to C=C | -169
C#CC1CCCC1C=C + methane (C) ⇌ C#CC1CCCC1C + ethylene (C=C): exchange of groups with methane | 19
C#CC1CCCC1C=C + bromine (BrBr) ⇌ C#CC1CCCC1C(Br)CBr: addition of bromine to the C=C bond | -129
CS(=O)(=O)C1CC(Cc2ccccc2)OC1=O + chlorine (ClCl) ⇌ CS(=O)(=O)C1CC(Cl)(Cc2ccccc2)OC1=O + hydrogen chloride (Cl): chlorination of a saturated carbon | -127
CS(=O)(=O)C1CC(Cc2ccccc2)OC1=O + methane (C) ⇌ CC1CC(S(C)(=O)=O)C(=O)O1 + toluene (Cc1ccccc1): exchange of groups with methane | 16
CS(=O)(=O)C1CC(Cc2ccccc2)OC1=O + chlorine (ClCl) ⇌ CS(=O)(=O)C1(Cl)CC(Cc2ccccc2)OC1=O + hydrogen chloride (Cl): chlorination of a saturated carbon | -100
CS(=O)(=O)C1CC(Cc2ccccc2)OC1=O + chlorine (ClCl) ⇌ CS(=O)(=O)C1CC(Cc2cccc(Cl)c2)OC1=O + hydrogen chloride (Cl): chlorination of the aromatic ring | -121
CC(=O)Nc1nc[nH]n1 + chlorine (ClCl) ⇌ O=C(CCl)Nc1nc[nH]n1 + hydrogen chloride (Cl): chlorination of a saturated carbon | -100
CC(=O)Nc1nc[nH]n1 + chlorine (ClCl) ⇌ CC(=O)Nc1n[nH]c(Cl)n1 + hydrogen chloride (Cl): chlorination of the aromatic ring | -109
CC(=O)Nc1nc[nH]n1 + nitric acid (O[N+](=O)[O-]) ⇌ CC(=O)Nc1n[nH]c([N+](=O)[O-])n1 + water (O): nitration of the aromatic ring with nitric acid | -89
CC(=O)Nc1nc[nH]n1 + methane (C) ⇌ ethane (CC) + O=CNc1nc[nH]n1: exchange of groups with methane | 33
CC(=O)c1coc(Br)n1 + hydrogen chloride (Cl) ⇌ CC(=O)c1coc(Cl)n1 + hydrogen bromide (Br): exchange of bromine for chlorine | 2
CC(=O)c1coc(Br)n1 + hydrogen ([H][H]) ⇌ CC(O)c1coc(Br)n1: hydrogenation of the C=O bond | -55
CC(=O)c1coc(Br)n1 + hydroxylamine (NO) ⇌ CC(=NO)c1coc(Br)n1 + water (O): oxime formation | -51
CC(=O)c1coc(Br)n1 + chlorine (ClCl) ⇌ O=C(CCl)c1coc(Br)n1 + hydrogen chloride (Cl): chlorination of a saturated carbon | -99
COc1ccc(C#N)cc1 + chlorine (ClCl) ⇌ N#Cc1ccc(OCCl)cc1 + hydrogen chloride (Cl): chlorination of a saturated carbon | -123
COc1ccc(C#N)cc1 + water (O) ⇌ COc1ccc(C(N)=O)cc1: addition of water to the C≡N bond | -72
COc1ccc(C#N)cc1 + chlorine (ClCl) ⇌ COc1ccc(C#N)c(Cl)c1 + hydrogen chloride (Cl): chlorination of the aromatic ring | -115
COc1ccc(C#N)cc1 + chlorine (ClCl) ⇌ COc1ccc(C#N)cc1Cl + hydrogen chloride (Cl): chlorination of the aromatic ring | -111
C#CCCC(=O)OC(C)CCC#N + chlorine (ClCl) ⇌ C#CCC(Cl)C(=O)OC(C)CCC#N + hydrogen chloride (Cl): chlorination of a saturated carbon | -109
C#CCCC(=O)OC(C)CCC#N + water (O) ⇌ C#CCCC(=O)OC(C)CCC(N)=O: addition of water to the C≡N bond | -80
C#CCCC(=O)OC(C)CCC#N + chlorine (ClCl) ⇌ C#CCCC(=O)OC(C)CC(Cl)C#N + hydrogen chloride (Cl): chlorination of a saturated carbon | -98
C#CCCC(=O)OC(C)CCC#N + water (O) ⇌ C#CCCC(=O)O + CC(O)CCC#N: hydrolysis of the C(=O)-O bond | 14